Calculated positions (Å) and forces (eV/Å, ±0.009), a distorted molecule. Atoms in the order of the SMILES, hydrogens last

**C=C[C@@H](CCO)O/C=C\P(C)C**

Energy above the relaxed shape: 0.27 eV

C1: at (1.56, 3.22, 1.86); force (-0.07, 0.71, 0.86)
C2: at (1.58, 1.90, 1.88); force (-0.47, -0.48, -1.59)
C3: at (1.33, 1.09, 0.64); force (0.57, -1.31, 0.02)
C4: at (2.55, 0.18, 0.28); force (-1.06, 1.31, 0.54)
C5: at (2.24, -0.77, -0.83); force (-0.34, -0.66, -0.71)
O6: at (1.71, -0.07, -1.97); force (0.17, -0.47, 0.40)
O7: at (0.22, 0.18, 0.81); force (0.00, 0.35, 0.30)
C8: at (-1.01, 0.79, 0.79); force (0.78, -1.12, -1.05)
C9: at (-1.94, 0.31, -0.02); force (-1.39, 0.78, 0.35)
P10: at (-1.57, -1.03, -1.15); force (-0.44, -0.48, -0.04)
C11: at (-1.55, -2.50, 0.00); force (-1.45, 0.09, -0.55)
C12: at (-3.25, -1.23, -1.93); force (0.92, -1.08, -0.25)
H13: at (1.71, 3.74, 2.80); force (0.06, 0.24, -0.39)
H14: at (1.36, 3.79, 0.95); force (0.10, -0.14, 0.18)
H15: at (1.73, 1.33, 2.76); force (0.19, -0.25, 0.82)
H16: at (1.09, 1.72, -0.20); force (0.02, 0.39, -0.28)
H17: at (2.83, -0.34, 1.17); force (0.23, -0.41, 0.44)
H18: at (3.36, 0.87, 0.03); force (0.06, -0.15, -0.20)
H19: at (1.54, -1.58, -0.52); force (0.40, 0.77, -0.06)
H20: at (3.17, -1.29, -1.12); force (-0.18, 0.18, -0.15)
H21: at (0.78, -0.32, -2.04); force (0.09, 0.04, 0.03)
H22: at (-1.13, 1.64, 1.39); force (-0.12, 1.13, 0.99)
H23: at (-2.95, 0.80, 0.02); force (0.96, -0.59, -0.16)
H24: at (-0.73, -2.43, 0.66); force (0.76, 0.11, 0.49)
H25: at (-1.46, -3.39, -0.62); force (0.04, -0.06, 0.10)
H26: at (-2.49, -2.58, 0.60); force (0.60, 0.14, -0.47)
H27: at (-4.02, -1.40, -1.19); force (-0.17, 0.10, 0.14)
H28: at (-3.18, -2.14, -2.58); force (-0.16, 0.69, 0.36)
H29: at (-3.47, -0.38, -2.55); force (-0.10, 0.16, -0.09)

Bond to hydrogen, length, relaxed length, force on H away from its neighbour:
C1–H13 1.08 1.08 -0.21
C1–H14 1.09 1.08 -0.24
C2–H15 1.06 1.08 0.84
C3–H16 1.08 1.09 0.44
C4–H17 1.07 1.10 0.63
C4–H18 1.09 1.09 0.00
C5–H19 1.11 1.09 -0.83
C5–H20 1.10 1.09 -0.20
O6–H21 0.97 0.97 -0.10
C8–H22 1.05 1.08 1.50
C9–H23 1.12 1.08 -1.13
C11–H24 1.05 1.08 0.90
C11–H25 1.09 1.09 0.00
C11–H26 1.12 1.09 -0.77
C12–H27 1.08 1.10 0.20
C12–H28 1.12 1.09 -0.78
C12–H29 1.07 1.09 0.20